Computed bond dissociation enthalpies of Oc1oc(-c2ccccc2)cc1C(F)(F)F (isolated molecules, 298.15 K, machine-learned potential, ±0.03 eV)

bond: radicals formed, bond dissociation enthalpy (eV)
- C-O: [OH] + FC(F)(F)c1[c]oc(-c2ccccc2)c1, 5.246
- C-C: Oc1o[c]cc1C(F)(F)F + [c]1ccccc1, 5.620
- C-C: Oc1[c]cc(-c2ccccc2)o1 + F[C](F)F, 5.222
- C-F: Oc1oc(-c2ccccc2)cc1[C](F)F + [F], 5.266
- O-H: [O]c1oc(-c2ccccc2)cc1C(F)(F)F + [H], 2.910
- C-H: Oc1oc(-c2[c]cccc2)cc1C(F)(F)F + [H], 4.939
- C-H: Oc1oc(-c2c[c]ccc2)cc1C(F)(F)F + [H], 4.895
- C-H: Oc1oc(-c2cc[c]cc2)cc1C(F)(F)F + [H], 4.910
- C-H: Oc1oc(-c2ccccc2)[c]c1C(F)(F)F + [H], 5.234